Tautomeric equilibria (computed, isolated molecules, 298.15 K, from a machine-learned potential, ±0.5 kcal/mol)

| tautomer A | tautomer B | ΔH (A to B) (kcal/mol) | ΔG (A to B) (kcal/mol) |
| --- | --- | --- | --- |
| C=C(O)NCNCC1CC1 | CC(=O)NCNCC1CC1 | -23.3 | -24.8 |
| CC(O)=NCNCC1CC1 | CC(=O)NCNCC1CC1 | -10.1 | -11.4 |
| NCc1cccc(NC=C(O)O)c1 | NCc1cccc(NCC(=O)O)c1 | -21.8 | -21.7 |
| NCc1cccc(N=CC(O)O)c1 | NCc1cccc(NCC(=O)O)c1 | -22.0 | -21.8 |
| C=NOC(=O)CC=C(O)O | C=NOC(=O)CCC(=O)O | -23.3 | -23.9 |
| C=NOC(O)=CC=C(O)O | C=NOC(=O)CCC(=O)O | -42.0 | -42.2 |
| C=NOC(O)=CCC(=O)O | C=NOC(=O)CCC(=O)O | -22.1 | -21.5 |
| OC=C1CCCC(Br)C1 | O=CC1CCCC(Br)C1 | -7.6 | -7.5 |